**Conformers (computed, isolated molecules, atoms numbered as in the SMILES, hydrogens last, machine-learned potential, ±0.1 kcal/mol)**

COC[C@@H]1CO1

{"conformer": "1", "shape": "C1-O2-C3-C4 -69°; O2-C3-C4-C5 157°", "relative_energy_kcal_per_mol": 0.00}
{"conformer": "2", "shape": "C1-O2-C3-C4 -176°; O2-C3-C4-C5 -96°", "relative_energy_kcal_per_mol": 0.48}
{"conformer": "3", "shape": "C1-O2-C3-C4 -178°; O2-C3-C4-C5 155°", "relative_energy_kcal_per_mol": 0.58}
{"conformer": "4", "shape": "C1-O2-C3-C4 90°; O2-C3-C4-C5 21°", "relative_energy_kcal_per_mol": 0.62}
{"conformer": "5", "shape": "C1-O2-C3-C4 71°; O2-C3-C4-C5 -103°", "relative_energy_kcal_per_mol": 1.01}

C=C/C=C(\CC(=O)O)C(=O)OC

{"conformer": "1", "shape": "C1-C2-C3-C4 178°; C3-C4-C5-C6 93°; C4-C5-C6-O7 -112°; C5-C6-O8-H19 -3°; C3-C4-C9-O10 -163°; hydrogen bond O8-H···O10 1.84 Å", "relative_energy_kcal_per_mol": 0.00}
{"conformer": "2", "shape": "C1-C2-C3-C4 180°; C3-C4-C5-C6 108°; C4-C5-C6-O7 -11°; C5-C6-O8-H19 180°; C3-C4-C9-O10 175°", "relative_energy_kcal_per_mol": 0.73}
{"conformer": "3", "shape": "C1-C2-C3-C4 -180°; C3-C4-C5-C6 -112°; C4-C5-C6-O7 11°; C5-C6-O8-H19 -179°; C3-C4-C9-O10 5°", "relative_energy_kcal_per_mol": 1.03}
{"conformer": "4", "shape": "C1-C2-C3-C4 -179°; C3-C4-C5-C6 -116°; C4-C5-C6-O7 -160°; C5-C6-O8-H19 179°; C3-C4-C9-O10 -178°", "relative_energy_kcal_per_mol": 1.66}

OB(O)Cc1ccccc1

{"conformer": "1", "shape": "H11-O1-B2-O3 180°; O1-B2-O3-H12 0°; O1-B2-C4-C5 8°; B2-C4-C5-C6 97°", "relative_energy_kcal_per_mol": 0.00}
{"conformer": "2", "shape": "H11-O1-B2-O3 180°; O1-B2-O3-H12 -180°; O1-B2-C4-C5 5°; B2-C4-C5-C6 -80°", "relative_energy_kcal_per_mol": 2.23}
{"conformer": "3", "shape": "H11-O1-B2-O3 3°; O1-B2-O3-H12 -2°; O1-B2-C4-C5 87°; B2-C4-C5-C6 94°", "relative_energy_kcal_per_mol": 4.73}
{"conformer": "4", "shape": "H11-O1-B2-O3 1°; O1-B2-O3-H12 0°; O1-B2-C4-C5 -168°; B2-C4-C5-C6 92°", "relative_energy_kcal_per_mol": 5.30}

CC(=O)OCN(C)/C=C\C1CCC1

{"conformer": "1", "shape": "C1-C2-O4-C5 179°; C2-O4-C5-N6 -89°; O4-C5-N6-C7 85°; C5-N6-C8-C9 156°; C8-C9-C10-C11 105°", "relative_energy_kcal_per_mol": 0.00}
{"conformer": "2", "shape": "C1-C2-O4-C5 179°; C2-O4-C5-N6 -174°; O4-C5-N6-C7 -69°; C5-N6-C8-C9 -2°; C8-C9-C10-C11 98°", "relative_energy_kcal_per_mol": 0.12}
{"conformer": "3", "shape": "C1-C2-O4-C5 176°; C2-O4-C5-N6 -80°; O4-C5-N6-C7 110°; C5-N6-C8-C9 31°; C8-C9-C10-C11 148°", "relative_energy_kcal_per_mol": 0.50}
{"conformer": "4", "shape": "C1-C2-O4-C5 180°; C2-O4-C5-N6 -179°; O4-C5-N6-C7 -72°; C5-N6-C8-C9 -154°; C8-C9-C10-C11 153°", "relative_energy_kcal_per_mol": 0.64}
{"conformer": "5", "shape": "C1-C2-O4-C5 180°; C2-O4-C5-N6 179°; O4-C5-N6-C7 -72°; C5-N6-C8-C9 -150°; C8-C9-C10-C11 151°", "relative_energy_kcal_per_mol": 0.67}

CP(C)Cc1cccc(C(=O)Cc2ncn[nH]2)c1

{"conformer": "1", "shape": "C1-P2-C4-C5 -51°; P2-C4-C5-C6 90°; C8-C9-C10-O11 -174°; C9-C10-C12-C13 175°; C10-C12-C13-N14 -175°; hydrogen bond N17-H···O11 2.08 Å", "relative_energy_kcal_per_mol": 0.00}
{"conformer": "2", "shape": "C1-P2-C4-C5 -172°; P2-C4-C5-C6 -75°; C8-C9-C10-O11 175°; C9-C10-C12-C13 -176°; C10-C12-C13-N14 172°; hydrogen bond N17-H···O11 2.08 Å", "relative_energy_kcal_per_mol": 0.03}
{"conformer": "3", "shape": "C1-P2-C4-C5 -49°; P2-C4-C5-C6 91°; C8-C9-C10-O11 7°; C9-C10-C12-C13 173°; C10-C12-C13-N14 -171°; hydrogen bond N17-H···O11 2.08 Å", "relative_energy_kcal_per_mol": 0.09}
{"conformer": "4", "shape": "C1-P2-C4-C5 -171°; P2-C4-C5-C6 108°; C8-C9-C10-O11 4°; C9-C10-C12-C13 177°; C10-C12-C13-N14 -176°; hydrogen bond N17-H···O11 2.07 Å", "relative_energy_kcal_per_mol": 0.13}
{"conformer": "5", "shape": "C1-P2-C4-C5 -172°; P2-C4-C5-C6 -78°; C8-C9-C10-O11 -4°; C9-C10-C12-C13 -175°; C10-C12-C13-N14 172°; hydrogen bond N17-H···O11 2.08 Å", "relative_energy_kcal_per_mol": 0.21}

COCCC(=O)OC(=O)CCN

{"conformer": "1", "shape": "C1-O2-C3-C4 -174°; O2-C3-C4-C5 77°; C3-C4-C5-O6 124°; C4-C5-O7-C8 -51°; C5-O7-C8-O9 -18°", "relative_energy_kcal_per_mol": 0.00}
{"conformer": "2", "shape": "C1-O2-C3-C4 175°; O2-C3-C4-C5 -53°; C3-C4-C5-O6 129°; C4-C5-O7-C8 156°; C5-O7-C8-O9 152°", "relative_energy_kcal_per_mol": 0.35}
{"conformer": "3", "shape": "C1-O2-C3-C4 -180°; O2-C3-C4-C5 -180°; C3-C4-C5-O6 -6°; C4-C5-O7-C8 -166°; C5-O7-C8-O9 -141°", "relative_energy_kcal_per_mol": 2.32}
{"conformer": "4", "shape": "C1-O2-C3-C4 -176°; O2-C3-C4-C5 63°; C3-C4-C5-O6 46°; C4-C5-O7-C8 172°; C5-O7-C8-O9 125°", "relative_energy_kcal_per_mol": 2.36}
{"conformer": "5", "shape": "C1-O2-C3-C4 180°; O2-C3-C4-C5 -179°; C3-C4-C5-O6 1°; C4-C5-O7-C8 172°; C5-O7-C8-O9 141°", "relative_energy_kcal_per_mol": 2.59}